Computed enthalpies of isomers (gas phase, 298.15 K)

C6H10O3S (±0.009 eV)

isomer	relative enthalpy (eV)
C[C@@H](C=O)/C=C\S(C)(=O)=O	0.015
C[C@@H](C=O)/C=C/S(C)(=O)=O	0.000

C15H11ClF3N3O2 (±0.015 eV)

isomer	relative enthalpy (eV)
O=C(O[C@@]1(C(F)(F)F)CCc2nc[nH]c21)[C@@H]1Cc2cc(Cl)cnc21	0.013
O=C(O[C@@]1(C(F)(F)F)CCc2nc[nH]c21)[C@H]1Cc2cc(Cl)cnc21	0.000

C9H14O (±0.009 eV)

isomer	relative enthalpy (eV)
OC/C(=C\C1CC1)C1CC1	0.020
OC/C(=C/C1CC1)C1CC1	0.000

C8H11NO3 (±0.02 eV)

isomer	relative enthalpy (eV)
O=C(/C=C/CC1CC1)C[N+](=O)[O-]	4.133
N#CC[C@@H](O)CC(=O)C[C@@H]1CO1	1.404
C#CCCC(=O)OC(=O)CCN	1.262
C=C[C@@H](C=O)N/C=C\C(=O)OC	1.089
CC#CCOC(=O)CNC(C)=O	0.919
C=C/C=C(\CCO)C(=O)C(N)=O	0.602
COC[C@@H]1C(=O)OC[C@H]1CC#N	0.394
Cc1oc(C(=O)O)cc1N(C)C	0.355
CN(C)c1ccc(CC(=O)O)o1	0.315
C=CCCOC(=O)/C=C/C(N)=O	0.280
C=C(C)C[C@@](O)(C#N)CC(=O)O	0.098
COC(O)(O)Cc1ccncc1	0.000

C9H13NO (±0.009 eV)

isomer	relative enthalpy (eV)
N#CC[C@@H]1CCC=C[C@@H]1CO	0.050
N#CC[C@@H]1CCC=C[C@H]1CO	0.000

C9H17NO (±0.009 eV)

isomer	relative enthalpy (eV)
NC[C@@H]1C[C@@H]2[C@@H]1CCC[C@@H]2O	0.236
NC[C@@H]1C[C@@H]2[C@@H]1CCC[C@H]2O	0.210
NC[C@@H]1C[C@H]2[C@@H]1CCC[C@H]2O	0.018
NC[C@@H]1C[C@@H]2[C@H]1CCC[C@@H]2O	0.000

C7H12O3Si (±0.009 eV)

isomer	relative enthalpy (eV)
COC(=O)[C@@H]1CC[C@@H]([SiH3])C1=O	0.008
COC(=O)[C@@H]1CC[C@H]([SiH3])C1=O	0.000

C11H11NO2 (±0.01 eV)

isomer	relative enthalpy (eV)
CC(=O)/C=C/[C@@H](C=O)c1ccncc1	0.007
CC(=O)/C=C\[C@@H](C=O)c1ccncc1	0.000